Computed conformers (gas phase, atoms numbered as in the SMILES, hydrogens last, from a machine-learned potential, ±0.004 eV)

O=C(CB(O)O)NCOc1ccccc1:

| conformer | shape | energy above the lowest (eV) |
| --- | --- | --- |
| 1 | O1-C2-C3-B4 -38°; C2-C3-B4-O5 -157°; C3-B4-O5-H18 -178°; C3-B4-O6-H19 -3°; O1-C2-N7-C8 -2°; hydrogen bond O6-H···O1 1.88 Å | 0.000 |
| 2 | O1-C2-C3-B4 -117°; C2-C3-B4-O5 106°; C3-B4-O5-H18 -2°; C3-B4-O6-H19 173°; O1-C2-N7-C8 14°; hydrogen bond N7-H···O6 2.25 Å | 0.240 |
| 3 | O1-C2-C3-B4 -95°; C2-C3-B4-O5 166°; C3-B4-O5-H18 -3°; C3-B4-O6-H19 4°; O1-C2-N7-C8 28° | 0.306 |
| 4 | O1-C2-C3-B4 134°; C2-C3-B4-O5 59°; C3-B4-O5-H18 180°; C3-B4-O6-H19 -178°; O1-C2-N7-C8 9°; hydrogen bond N7-H···O5 2.17 Å | 0.416 |

O=C(CB(O)O)NCS:

| conformer | shape | energy above the lowest (eV) |
| --- | --- | --- |
| 1 | O1-C2-C3-B4 36°; C2-C3-B4-O5 159°; C3-B4-O5-H12 177°; C3-B4-O6-H13 3°; O1-C2-N7-C8 7°; hydrogen bond O6-H···O1 1.87 Å | 0.000 |
| 2 | O1-C2-C3-B4 74°; C2-C3-B4-O5 41°; C3-B4-O5-H12 -179°; C3-B4-O6-H13 -178°; O1-C2-N7-C8 6° | 0.458 |
| 3 | O1-C2-C3-B4 122°; C2-C3-B4-O5 -125°; C3-B4-O5-H12 -178°; C3-B4-O6-H13 -178°; O1-C2-N7-C8 -9°; hydrogen bond N7-H···O6 2.19 Å | 0.462 |

O=C(CB(O)O)NCc1ccc(F)cc1:

| conformer | shape | energy above the lowest (eV) |
| --- | --- | --- |
| 1 | O1-C2-C3-B4 39°; C2-C3-B4-O5 157°; C3-B4-O5-H18 178°; C3-B4-O6-H19 3°; O1-C2-N7-C8 5°; hydrogen bond O6-H···O1 1.87 Å | 0.000 |
| 2 | O1-C2-C3-B4 -37°; C2-C3-B4-O5 -157°; C3-B4-O5-H18 -177°; C3-B4-O6-H19 -3°; O1-C2-N7-C8 3°; hydrogen bond O6-H···O1 1.86 Å | 0.005 |
| 3 | O1-C2-C3-B4 -118°; C2-C3-B4-O5 -59°; C3-B4-O5-H18 178°; C3-B4-O6-H19 179°; O1-C2-N7-C8 8°; hydrogen bond N7-H···O5 2.24 Å | 0.345 |

O=C(CB(O)O)NCc1ccc([N+](=O)[O-])cc1:

| conformer | shape | energy above the lowest (eV) |
| --- | --- | --- |
| 1 | O1-C2-C3-B4 41°; C2-C3-B4-O5 -25°; C3-B4-O5-H20 2°; C3-B4-O6-H21 178°; O1-C2-N7-C8 0°; hydrogen bond O5-H···O1 1.88 Å | 0.000 |
| 2 | O1-C2-C3-B4 42°; C2-C3-B4-O5 157°; C3-B4-O5-H20 -2°; C3-B4-O6-H21 2°; O1-C2-N7-C8 2°; hydrogen bond O6-H···O1 1.89 Å | 0.146 |
| 3 | O1-C2-C3-B4 -118°; C2-C3-B4-O5 -64°; C3-B4-O5-H20 178°; C3-B4-O6-H21 -2°; O1-C2-N7-C8 7°; hydrogen bond N7-H···O5 2.24 Å | 0.187 |
| 4 | O1-C2-C3-B4 -90°; C2-C3-B4-O5 -15°; C3-B4-O5-H20 4°; C3-B4-O6-H21 -3°; O1-C2-N7-C8 7° | 0.321 |

O=C(CB(O)O)NCc1cccs1:

| conformer | shape | energy above the lowest (eV) |
| --- | --- | --- |
| 1 | O1-C2-C3-B4 -39°; C2-C3-B4-O5 24°; C3-B4-O5-H16 -3°; C3-B4-O6-H17 -177°; O1-C2-N7-C8 6°; hydrogen bond O5-H···O1 1.87 Å | 0.000 |
| 2 | O1-C2-C3-B4 38°; C2-C3-B4-O5 159°; C3-B4-O5-H16 177°; C3-B4-O6-H17 2°; O1-C2-N7-C8 -2°; hydrogen bond O6-H···O1 1.86 Å | 0.017 |
| 3 | O1-C2-C3-B4 -39°; C2-C3-B4-O5 -157°; C3-B4-O5-H16 -178°; C3-B4-O6-H17 -3°; O1-C2-N7-C8 1°; hydrogen bond O6-H···O1 1.86 Å | 0.037 |
| 4 | O1-C2-C3-B4 -42°; C2-C3-B4-O5 26°; C3-B4-O5-H16 -3°; C3-B4-O6-H17 3°; O1-C2-N7-C8 7°; hydrogen bond O5-H···O1 1.89 Å | 0.144 |

O=C(CBr)NCC1CCC1:

| conformer | shape | energy above the lowest (eV) |
| --- | --- | --- |
| 1 | O1-C2-C3-Br4 -174°; O1-C2-N5-C6 1°; C2-N5-C6-C7 98°; N5-C6-C7-C8 53° | 0.000 |
| 2 | O1-C2-C3-Br4 -177°; O1-C2-N5-C6 4°; C2-N5-C6-C7 98°; N5-C6-C7-C8 -170° | 0.001 |
| 3 | O1-C2-C3-Br4 174°; O1-C2-N5-C6 -5°; C2-N5-C6-C7 -86°; N5-C6-C7-C8 -172° | 0.002 |
| 4 | O1-C2-C3-Br4 175°; O1-C2-N5-C6 -2°; C2-N5-C6-C7 -125°; N5-C6-C7-C8 -65° | 0.017 |